## Geometry (calculated, gas phase, Å, at the energy minimum)

### C1C[C@H]2[C@@H]3NCC[C@H]3CO[C@H]2C1, C10H17NO

Rotational constants (GHz): 1.527, 0.855, 0.640

29
C1C[C@H]2[C@@H]3NCC[C@H]3CO[C@H]2C1 C10H17NO
C 2.60 0.68 0.15
C 1.89 0.73 -1.22
C 0.41 0.82 -0.88
C -0.20 -0.49 -0.43
N -0.44 -1.50 -1.46
C -1.40 -2.43 -0.83
C -2.07 -1.69 0.37
C -1.56 -0.26 0.22
C -1.38 0.61 1.44
O -0.81 1.86 1.06
C 0.41 1.78 0.33
C 1.64 1.36 1.15
H 3.57 1.17 0.12
H 2.78 -0.35 0.45
H 2.12 -0.14 -1.84
H 2.20 1.62 -1.77
H -0.19 1.23 -1.70
H 0.45 -0.95 0.32
H -0.90 -1.04 -2.24
H -2.12 -2.77 -1.56
H -0.86 -3.31 -0.47
H -1.72 -2.11 1.32
H -3.15 -1.76 0.35
H -2.18 0.29 -0.50
H -0.75 0.09 2.18
H -2.32 0.86 1.92
H 0.55 2.79 -0.04
H 1.34 0.67 1.94
H 2.08 2.23 1.64

### C1C[C@H]2OCC[C@@H]2N1, C6H11NO

Rotational constants (GHz): 4.131, 1.918, 1.409

19
C1C[C@H]2OCC[C@@H]2N1 C6H11NO
C 1.72 -0.24 1.22
C 0.96 1.11 1.06
C -0.33 0.60 0.46
O -1.16 1.41 -0.35
C -1.88 0.47 -1.18
C -1.16 -0.91 -1.08
C 0.16 -0.47 -0.48
N 0.98 -1.26 0.42
H 2.76 -0.13 0.89
H 1.74 -0.56 2.26
H 1.46 1.76 0.35
H 0.84 1.63 2.00
H -0.93 0.12 1.24
H -2.91 0.40 -0.82
H -1.88 0.86 -2.19
H -1.67 -1.58 -0.40
H -1.08 -1.39 -2.06
H 0.75 0.04 -1.26
H 1.62 -1.86 -0.08